Isomers of C7H12O3Si, computed (gas phase, 298.15 K, ±2 kJ/mol)

isomer: enthalpy above the lowest of these (kJ/mol)
C=C[C@@H](O/C=C/[SiH3])OC(C)=O: 85.0
CC(=O)CCC(=O)/C=C(\O)[SiH3]: 0.0